Calculated reaction enthalpies from bond strengths (isolated molecules, 298.15 K, bond dissociation enthalpies in kcal/mol, machine-learned potential, ±0.6 kcal/mol)

O=[N+]([O-])N1CCOC(Cl)C1 + [H][H] (hydrogen) -> O=[NH+][O-] + ClC1CNCCO1
Broken: N-N in O=[N+]([O-])N1CCOC(Cl)C1 47.0, H-H in [H][H] (hydrogen) 104.1
Formed: N-H in O=[NH+][O-] 70.4, N-H in ClC1CNCCO1 97.0
ΔH = 151.1 - 167.4 = -16.3 kcal/mol

NC(=O)C1CC(C(F)(F)F)OC1=O + CCl (chloromethane) -> CNC(=O)C1CC(C(F)(F)F)OC1=O + Cl (hydrogen chloride)
Broken: N-H in NC(=O)C1CC(C(F)(F)F)OC1=O 115.3, C-Cl in CCl (chloromethane) 83.6
Formed: N-C in CNC(=O)C1CC(C(F)(F)F)OC1=O 98.3, H-Cl in Cl (hydrogen chloride) 103.0
ΔH = 198.9 - 201.3 = -2.4 kcal/mol